Calculated deprotonation enthalpies of OCCC1CCS1 (isolated molecules, 298.15 K, ±0.4 kcal/mol)

ion formed	atom	deprotonation enthalpy (kcal/mol)
[O-]CCC1CCS1	O	370.9